Computed positions (Å) and forces (eV/Å, ±0.009), one bond to hydrogen stretched or pressed. Atoms in the order of the SMILES, hydrogens last

| molecule | bond | relaxed length (Å) | length (Å) | force on H, away from its neighbour (eV/Å) | energy above the relaxed shape (eV) |
| --- | --- | --- | --- | --- | --- |
| Cc1ccc(C[SiH2]CN)cc1 | N9–H24 | 1.01 | 1.31 | -5.20 | 1.10 |

Cc1ccc(C[SiH2]CN)cc1

{"atoms": ["C", "C", "C", "C", "C", "C", "Si", "C", "N", "C", "C", "H", "H", "H", "H", "H", "H", "H", "H", "H", "H", "H", "H", "H", "H", "H"],
 "positions": [[-2.37, -1.99, -2.62], [-1.77, -1.08, -1.58], [-2.29, -1.04, -0.28], [-1.75, -0.19, 0.67], [-0.69, 0.66, 0.37], [-0.08, 1.55, 1.41], [1.31, 0.66, 2.31], [2.62, 0.11, 1.09], [3.17, 1.28, 0.39], [-0.17, 0.62, -0.93], [-0.71, -0.24, -1.88], [-1.63, -2.28, -3.36], [-2.77, -2.9, -2.17], [-3.18, -1.49, -3.15], [-3.11, -1.69, -0.02], [-2.17, -0.18, 1.67], [0.34, 2.44, 0.95], [-0.83, 1.87, 2.14], [1.93, 1.57, 3.3], [0.77, -0.52, 3.03], [2.13, -0.53, 0.36], [3.38, -0.51, 1.6], [3.64, 1.89, 1.04], [4.07, 0.92, -0.49], [0.67, 1.25, -1.18], [-0.29, -0.25, -2.88]],
 "forces": [[0.02, -0.03, -0.03], [0.0, 0.01, 0.03], [0.03, 0.01, 0.0], [0.0, 0.01, -0.01], [-0.01, -0.02, -0.01], [0.01, -0.04, -0.01], [-0.02, 0.13, 0.04], [0.31, -0.11, -0.18], [2.69, -1.37, -3.51], [-0.01, 0.0, 0.0], [0.0, 0.01, 0.01], [-0.01, 0.01, 0.02], [0.0, 0.01, 0.0], [-0.02, 0.01, -0.01], [-0.01, -0.01, 0.0], [-0.01, 0.0, 0.01], [0.0, 0.01, 0.0], [-0.01, 0.01, 0.01], [-0.01, -0.01, -0.01], [0.02, -0.01, -0.02], [0.0, 0.01, 0.02], [-0.05, 0.0, 0.03], [0.41, -0.07, -0.08], [-3.36, 1.45, 3.71], [0.01, 0.0, -0.01], [0.01, 0.0, -0.01]]}